**Enthalpies of isomers (calculated, isolated molecules, 298.15 K, machine-learned potential, ±0.01 eV)**

C9H12N2O2

isomer,enthalpy above the lowest of these (eV)
COCC/C(=N/O)c1ccncc1,0.119
COCC/C(=N\O)c1ccncc1,0.000

C12H23BN2O7S2

isomer,enthalpy above the lowest of these (eV)
NS(=O)(=O)[C@H]1[C@H]2CCOCCC[C@H]2[C@H]1S(=O)(=O)N[C@@H]1C[C@@H]1B(O)O,0.453
NS(=O)(=O)[C@H]1[C@H]2CCOCCC[C@H]2[C@H]1S(=O)(=O)N[C@H]1C[C@@H]1B(O)O,0.283
NS(=O)(=O)[C@H]1[C@H]2CCOCCC[C@H]2[C@@H]1S(=O)(=O)N[C@H]1C[C@H]1B(O)O,0.104
NS(=O)(=O)[C@H]1[C@H]2CCOCCC[C@H]2[C@@H]1S(=O)(=O)N[C@@H]1C[C@H]1B(O)O,0.000

C9H13N

isomer,enthalpy above the lowest of these (eV)
C#CCN(C)/C=C\C1CC1,0.126
C#CCN(C)/C=C/C1CC1,0.000

C8H8F2O

isomer,enthalpy above the lowest of these (eV)
FC(F)[C@H]1C[C@H]1c1ccco1,0.025
FC(F)[C@H]1C[C@@H]1c1ccco1,0.000